## Computed geometry (gas phase, Å, at the energy minimum)

21
C9H9ClO2
C -2.6331 -0.0447 -0.6619
C -0.2148 -0.4560 1.4355
C 2.7105 1.2766 -1.5213
H -1.6899 0.4808 -0.6817
C 0.6528 0.5622 1.4339
O -0.3289 -1.3018 0.3760
H -1.3307 -2.9269 -0.2762
H -1.7584 -2.4280 1.3618
C 2.9990 2.2309 -0.6033
H 0.7192 1.1648 2.3267
H 3.1380 1.1900 -2.5043
C -2.6788 -1.2801 -0.1815
O 2.2783 2.0377 0.5310
C -1.5176 -2.0627 0.3590
H 3.6615 3.0758 -0.6000
H 1.2740 -0.4522 -1.3329
H -0.8488 -0.6711 2.2867
C 1.7382 0.4222 -0.9167
C 1.5065 0.9263 0.3313
Cl -4.1572 -2.1868 -0.1276
H -3.5198 0.4431 -1.0344
SMILES: C=C(Cl)CO/C=C\c1ccco1

29
C11H15BrN2
H -0.8091 -3.7327 1.7582
C -0.5522 0.7807 -1.0268
C 1.3012 0.1824 0.3805
H 2.0048 0.4775 -0.4145
H 2.2317 -4.0955 -1.2341
H 0.9674 2.7917 -0.1500
H 2.5670 -1.6483 -1.1810
C -0.0667 -3.2796 1.1162
H -1.7251 2.6849 1.2938
C 0.1276 -1.9051 1.1477
H 1.7664 0.4455 1.3333
H -0.8852 4.1458 0.7222
N 0.0539 0.9270 0.2886
H -0.7298 -0.2773 -1.2193
Br -3.2524 3.8840 -0.8855
H 0.5404 -5.1449 0.2382
H -0.4668 -1.2803 1.8006
H 0.7026 2.4326 1.5683
N -1.6063 2.9391 -0.8154
C 1.6421 -3.4864 -0.5635
C -1.0483 3.0871 0.5306
C 0.6922 -4.0751 0.2609
H -2.3138 1.4362 -2.0723
C 0.2701 2.3366 0.5715
C -1.8742 1.5231 -1.0809
H 0.1144 1.1662 -1.8152
C 1.8317 -2.1071 -0.5323
C 1.0821 -1.3067 0.3242
H -2.5661 1.0986 -0.3439
SMILES: BrN1CCN(Cc2ccccc2)CC1

22
C7H9NO4S
H 0.5188 -0.3831 1.1750
S -0.2118 -1.4370 -0.8944
C -2.4919 -0.8781 1.2024
H -3.1973 -0.7241 2.0049
O 2.0899 -0.9198 2.8593
H 1.8379 -3.1022 0.5157
C 1.5696 -2.1762 0.9947
O -0.3038 1.1514 -3.0013
C -2.1582 0.1276 0.3993
N 2.2984 -1.9449 2.2244
H 1.8260 2.5070 -1.2677
C 0.9302 2.8327 -1.7934
O -0.4329 1.2260 -0.7519
C 0.6811 -1.2725 0.5800
H -2.5848 1.1123 0.5477
O 3.0925 -2.8211 2.5462
H 1.1947 3.2267 -2.7675
H -2.0786 -1.8687 1.0779
H -1.8034 0.0331 -1.7171
C -1.2411 0.0493 -0.7827
H 0.4511 3.5980 -1.1874
C 0.0135 1.6635 -1.9640
SMILES: C=C[C@@H](OC(C)=O)S/C=C/[N+](=O)[O-]

22
C7H9NO4S
H -3.2892 0.7851 0.0708
C 0.7985 -1.6156 0.8701
C 0.6740 0.8120 -0.3415
S 0.8747 -0.9604 -0.7287
H 1.4276 2.9058 -3.0158
C -2.7839 1.5524 0.6549
N 1.0676 -3.9498 0.2579
H 1.0955 0.9975 0.6451
H 0.8405 -3.2593 2.2361
H 2.4715 1.4029 -1.4177
H -3.2547 1.6457 1.6264
H -0.2357 2.5663 -2.2754
C 0.8899 -2.9044 1.2219
O 1.1365 -3.6304 -0.9283
O -0.6986 1.1946 -0.3511
O 1.1405 -5.0971 0.6804
C 0.8296 2.3934 -2.2776
C -1.3518 1.1576 0.8321
H -2.8505 2.4870 0.1039
C 1.4036 1.5772 -1.3981
H 0.6485 -0.8966 1.6643
O -0.8343 0.8362 1.8706
SMILES: C=C[C@@H](OC(C)=O)S/C=C\[N+](=O)[O-]